## Geometry, computed (gas phase, Å, at the energy minimum)

16
C5H8O2S
H 1.247 1.580 -2.130
H 0.489 0.108 -2.767
C 0.379 0.929 -2.060
C -0.523 -1.105 1.316
C 0.973 0.611 0.414
H -0.509 1.493 -2.344
O -1.192 -1.753 -1.179
C 0.237 0.403 -0.675
H 1.350 -0.496 2.223
H -1.370 -1.167 1.992
H 1.846 1.249 0.408
S -1.142 -0.627 -0.292
O -2.311 0.195 -0.140
C 0.513 -0.044 1.693
H -0.069 -2.085 1.188
H 0.081 0.709 2.354
SMILES: CC1=CCCS1(=O)=O

52
C16H31N3OS
C -1.149 0.289 3.037
H 2.583 2.462 -0.138
C 5.191 2.583 -0.867
H -3.117 -0.047 2.228
C -1.003 0.843 -1.971
H -4.148 -0.293 0.262
O -1.842 0.659 0.747
H -2.651 1.652 2.283
H 0.293 -1.320 3.246
H -0.093 -2.203 0.908
H -3.614 -3.211 0.522
H 2.293 -0.189 -1.315
H -2.762 -3.154 -1.620
H 0.773 1.189 -2.891
H 3.295 0.985 1.629
H -3.562 -0.090 -1.378
H 4.946 3.636 -0.737
H -1.975 0.464 -2.280
C -0.604 -1.084 2.668
H -0.520 1.539 -3.832
H 3.993 -0.160 0.477
H -1.996 -3.190 1.207
C -0.393 -0.083 -0.929
H -4.456 -1.544 -0.942
H 6.133 2.507 -1.404
C -0.248 -1.156 1.185
N 0.998 -0.413 0.923
N -0.152 0.877 -3.162
C -2.830 -2.557 0.906
C -3.720 -0.819 -0.589
C 3.020 1.521 -0.486
C -1.988 -2.420 -1.395
H -0.373 1.054 2.955
C 0.788 0.532 -0.180
H -1.507 0.298 4.068
H -3.226 -2.063 1.791
H -1.070 -2.967 -1.170
H -1.341 -1.845 2.916
C 3.809 0.896 0.675
H -0.007 -0.964 -1.449
C -1.304 -0.562 0.219
C 4.060 1.838 -1.553
H 1.308 0.059 1.760
S 5.381 1.806 0.778
N 1.940 0.722 -1.038
H 4.430 0.898 -1.971
H 0.503 1.525 0.183
H -1.819 -1.826 -2.291
C -2.280 0.646 2.095
H -1.173 1.824 -1.515
C -2.439 -1.567 -0.203
H 3.623 2.420 -2.363
SMILES: CC(C)(C)[C@@]12OCCC[C@@H]1N[C@@H](N[C@@H]1CCSC1)[C@@H]2CN

52
C16H31N3OS
H -0.512 -3.482 1.441
H 1.668 1.857 0.308
H 1.062 3.348 2.458
H -2.507 -1.420 -2.411
C -0.541 1.429 3.732
H 1.840 -2.797 0.724
H 1.124 0.354 2.949
H -1.067 1.961 -2.358
C -1.847 -0.797 -3.011
H -1.138 2.302 3.463
S 1.625 2.660 4.716
H -1.704 -2.735 -0.589
H 0.942 -2.804 -2.772
C -0.288 -2.500 1.020
H -2.353 -1.885 0.809
C -1.462 -2.013 0.196
H 0.835 -3.365 -0.589
H -1.200 0.559 3.759
C -0.798 1.939 -1.302
H 0.464 0.700 5.510
H 0.252 0.754 -3.741
H -0.721 0.547 1.281
H -0.263 3.330 0.064
H -0.373 -2.790 -3.938
H -2.018 -1.035 -4.062
C 0.309 0.918 -1.086
H -0.483 2.167 5.784
C 0.950 -2.561 0.137
C 1.192 -1.235 -0.581
H -1.688 1.644 -0.741
N -0.303 3.272 -0.947
H 1.849 -0.589 1.278
C -0.375 -1.053 -2.674
C 0.980 1.011 0.289
N 1.748 -0.233 0.339
C 0.148 1.644 5.071
N 0.011 1.244 1.354
H -2.133 0.239 -2.846
H 0.336 -0.732 -4.679
H -0.964 3.974 -1.252
H 1.105 1.125 -1.801
C 0.498 -0.305 -3.689
H 1.913 -1.405 -1.386
H -0.134 -1.814 1.857
C -0.109 -2.549 -2.907
C 1.494 2.456 2.912
C -0.060 -0.579 -1.212
H 1.560 -0.399 -3.458
C 0.561 1.269 2.695
H -0.706 -3.191 -2.264
O -1.208 -0.730 -0.354
H 2.490 2.293 2.506
SMILES: CC(C)(C)[C@@]12OCCC[C@@H]1N[C@H](N[C@@H]1CCSC1)[C@@H]2CN

36
C10H23NOSi
C -1.131 -0.053 1.692
H -1.640 2.782 3.253
H 2.058 -2.395 -0.017
N -0.481 -0.813 0.636
C 2.938 -0.128 1.406
C 0.782 -0.811 0.567
H 0.944 -0.492 -2.990
H -3.813 0.966 0.081
H -3.226 2.099 2.894
H -2.719 3.600 2.124
C 1.419 -3.141 -2.433
H 0.612 2.692 1.144
H 3.286 0.397 2.290
H -3.177 2.383 -0.756
H -0.531 -1.410 -3.289
H 0.803 -3.554 -3.231
H -0.219 -2.622 -1.144
C 0.111 -1.009 -2.505
H -2.042 -0.585 1.975
H 3.348 -1.137 1.406
O 1.522 -0.131 1.499
C 0.633 -2.127 -1.611
C 1.519 -1.574 -0.500
H 1.772 -3.968 -1.816
H 3.279 0.405 0.519
H -2.515 0.781 -1.096
H -0.413 3.502 -0.047
C -2.903 1.427 -0.308
H -0.462 -0.284 -1.931
H 2.286 -0.934 -0.946
Si -1.635 1.647 1.046
H 0.329 1.949 -0.431
H -0.514 0.057 2.588
H 2.290 -2.671 -2.896
C -2.372 2.622 2.461
C -0.136 2.531 0.367
SMILES: CO/C(CC(C)C)=N\C[Si](C)(C)C

38
C15H19NO2Si
H -1.045 -4.502 1.792
H 0.359 -2.802 0.690
H 4.425 1.479 0.218
C -1.496 -3.583 1.449
C 1.072 3.219 -1.062
H 1.075 -0.643 -2.964
C -2.853 -3.375 1.634
H -5.458 -2.207 1.621
C -0.696 -2.617 0.822
Si 1.998 1.857 -0.192
H -0.002 3.056 -0.999
C -2.609 -1.179 0.543
O -0.801 0.676 -0.683
H 1.312 4.185 -0.613
H 1.703 2.603 2.139
H -3.228 0.815 -0.275
C 1.465 1.691 1.588
C 1.790 0.043 -2.535
H 1.975 0.861 2.077
H 4.179 2.369 -1.287
C -3.493 -0.101 0.216
C -4.736 -0.468 0.647
H 1.984 0.931 -3.121
O 0.896 -0.762 -0.390
C -0.391 -0.392 -0.288
N -4.681 -1.714 1.226
C 3.826 2.255 -0.260
H 3.866 -0.064 -1.720
H -3.470 -4.120 2.117
H 0.390 1.525 1.667
C 1.762 0.183 -1.038
C 2.898 -0.540 -1.706
C -1.231 -1.419 0.367
H 1.345 3.270 -2.117
H -5.670 0.063 0.587
C -3.389 -2.175 1.176
H 4.023 3.197 0.257
H 2.908 -1.613 -1.585
SMILES: C[Si](C)(C)C1(OC(=O)c2cccc3[nH]ccc23)CC1

16
C8H5FN2
F -0.255 3.123 0.947
C -0.414 -0.404 -2.407
H 0.502 -1.906 1.215
C 0.475 -0.074 2.359
N -0.641 -1.810 -4.566
H 0.352 1.940 3.150
C 0.027 -0.198 0.008
N -0.175 1.133 -0.064
H 0.726 -0.543 3.299
C -0.107 -0.967 -1.230
C -0.537 -1.185 -3.595
C 0.351 -0.836 1.199
C 0.272 1.291 2.293
H -0.577 0.661 -2.483
C -0.051 1.810 1.040
H 0.053 -2.035 -1.165
SMILES: N#C/C=C/c1cccc(F)n1